# Enthalpies of homolysis of Nc1ccncc1-c1ccccc1 (computed, gas phase, 298.15 K, from a machine-learned potential, ±0.02 eV)

bond: radicals formed; enthalpy of homolysis (eV)
- C-N: [NH2] + [c]1ccncc1-c1ccccc1; 4.602
- C-C: Nc1[c]cncc1 + [c]1ccccc1; 5.162
- N-H: [NH]c1ccncc1-c1ccccc1 + [H]; 4.147
- C-H: Nc1[c]cncc1-c1ccccc1 + [H]; 4.923
- C-H: Nc1c[c]ncc1-c1ccccc1 + [H]; 4.661
- C-H: Nc1ccn[c]c1-c1ccccc1 + [H]; 4.646
- C-H: Nc1ccncc1-c1[c]cccc1 + [H]; 4.904
- C-H: Nc1ccncc1-c1c[c]ccc1 + [H]; 4.883
- C-H: Nc1ccncc1-c1cc[c]cc1 + [H]; 4.897